## Conformers, computed (isolated molecules, atoms numbered as in the SMILES, hydrogens last, ±0.4 kJ/mol)

### N#CCCC(=O)C(=O)CCO

conformer: shape | relative energy (kJ/mol)
1: C2-C3-C4-C5 -69°; C3-C4-C5-O6 -11°; C4-C5-C7-O8 1°; C5-C7-C9-C10 177°; C7-C9-C10-O11 64°; hydrogen bond O11-H···O8 2.24 Å | 0.00
2: C2-C3-C4-C5 -69°; C3-C4-C5-O6 -10°; C4-C5-C7-O8 -2°; C5-C7-C9-C10 -89°; C7-C9-C10-O11 53° | 4.50
3: C2-C3-C4-C5 -177°; C3-C4-C5-O6 2°; C4-C5-C7-O8 32°; C5-C7-C9-C10 96°; C7-C9-C10-O11 -55° | 5.08
4: C2-C3-C4-C5 -52°; C3-C4-C5-O6 126°; C4-C5-C7-O8 -16°; C5-C7-C9-C10 172°; C7-C9-C10-O11 65°; hydrogen bond O11-H···O8 2.23 Å | 6.30
5: C2-C3-C4-C5 -179°; C3-C4-C5-O6 101°; C4-C5-C7-O8 6°; C5-C7-C9-C10 -177°; C7-C9-C10-O11 -64°; hydrogen bond O11-H···O8 2.25 Å | 6.77

### N#CCCC(=O)C(=O)Cc1ccc(N)cc1

1: C2-C3-C4-C5 67°; C3-C4-C5-O6 14°; C4-C5-C7-O8 -34°; C5-C7-C9-C10 -70°; C7-C9-C10-C11 -86° | 0.00
2: C2-C3-C4-C5 67°; C3-C4-C5-O6 12°; C4-C5-C7-O8 -40°; C5-C7-C9-C10 -71°; C7-C9-C10-C11 -92° | 0.79
3: C2-C3-C4-C5 -177°; C3-C4-C5-O6 -1°; C4-C5-C7-O8 21°; C5-C7-C9-C10 73°; C7-C9-C10-C11 -102° | 1.03
4: C2-C3-C4-C5 -178°; C3-C4-C5-O6 1°; C4-C5-C7-O8 21°; C5-C7-C9-C10 74°; C7-C9-C10-C11 74° | 1.04
5: C2-C3-C4-C5 178°; C3-C4-C5-O6 -3°; C4-C5-C7-O8 -20°; C5-C7-C9-C10 -74°; C7-C9-C10-C11 -74° | 1.04